## Computed conformers (gas phase, atoms numbered as in the SMILES, hydrogens last, ±0.4 kJ/mol)

### CC(C)(C)c1coc(Cl)n1

conformer: shape, relative energy (kJ/mol)
- 1: C1-C2-C5-C6 0°, 0.00
- 2: C1-C2-C5-C6 179°, 10.74

### CC(C)(C)c1coc(F)n1

- 1: C1-C2-C5-C6 121°, 0.00
- 2: C1-C2-C5-C6 180°, 11.54

### CC(C)(C)c1nc(C=O)co1

- 1: C1-C2-C5-N6 0°; N6-C7-C8-O9 180°, 0.00
- 2: C1-C2-C5-N6 0°; N6-C7-C8-O9 0°, 8.08

### CC(C)(C)c1nc(CN)co1

- 1: C1-C2-C5-N6 -119°; N6-C7-C8-N9 -59°; C7-C8-N9-H23 -58°, 0.00
- 2: C1-C2-C5-N6 -120°; N6-C7-C8-N9 168°; C7-C8-N9-H23 171°, 2.41
- 3: C1-C2-C5-N6 -124°; N6-C7-C8-N9 -60°; C7-C8-N9-H23 54°, 3.47
- 4: C1-C2-C5-N6 -122°; N6-C7-C8-N9 180°; C7-C8-N9-H23 60°, 3.74

### CC(C)(C)c1nc(Cc2ccccc2)co1

- 1: C1-C2-C5-N6 4°; N6-C7-C8-C9 -179°; C7-C8-C9-C10 89°, 0.00
- 2: C1-C2-C5-N6 -7°; N6-C7-C8-C9 178°; C7-C8-C9-C10 79°, 0.31
- 3: C1-C2-C5-N6 121°; N6-C7-C8-C9 65°; C7-C8-C9-C10 60°, 3.80
- 4: C1-C2-C5-N6 0°; N6-C7-C8-C9 -66°; C7-C8-C9-C10 133°, 3.97
- 5: C1-C2-C5-N6 3°; N6-C7-C8-C9 -68°; C7-C8-C9-C10 -34°, 4.32

### CC(C)(C)c1nc(O)co1

- 1: C1-C2-C5-N6 0°; N6-C7-O8-H20 -1°, 0.00
- 2: C1-C2-C5-N6 0°; N6-C7-O8-H20 179°, 12.18